# Calculated acidities (isolated molecules, 298.15 K, ±3 kJ/mol)

## CCc1cccc(C(=O)NCC(F)(F)F)c1

{"ion_formed": "CCc1cccc(C(=O)[N-]CC(F)(F)F)c1", "atom": "N", "deprotonation_enthalpy_kj_per_mol": 1431}

## CCc1cccc(C(=O)NCC(N)=O)c1

{"ion_formed": "CCc1cccc(C(=O)[N-]CC(N)=O)c1", "atom": "N", "deprotonation_enthalpy_kj_per_mol": 1430}
{"ion_formed": "CCc1cccc(C(=O)NCC([NH-])=O)c1", "atom": "N", "deprotonation_enthalpy_kj_per_mol": 1467}
{"ion_formed": "CCc1cccc(C(=O)N[CH-]C(N)=O)c1", "atom": "C", "deprotonation_enthalpy_kj_per_mol": 1505}

## CCc1cccc(C(=O)NCC2CC2)c1

{"ion_formed": "CCc1cccc(C(=O)[N-]CC2CC2)c1", "atom": "N", "deprotonation_enthalpy_kj_per_mol": 1475}

## CCc1cccc(C(=O)NCCN)c1

{"ion_formed": "CCc1cccc(C(=O)[N-]CCN)c1", "atom": "N", "deprotonation_enthalpy_kj_per_mol": 1466}